Electron affinities of radicals, computed (gas phase, 298.15 K, from a machine-learned potential, ±3 kJ/mol)

| radical | anion | electron affinity (kJ/mol) |
| --- | --- | --- |
| O=C([CH]S)Nc1cccc(Cc2ccccc2)c1 | O=C([CH-]S)Nc1cccc(Cc2ccccc2)c1 | 194.5 |
| O=C(C[S])Nc1cccc(Cc2ccccc2)c1 | O=C(C[S-])Nc1cccc(Cc2ccccc2)c1 | 279.9 |
| O=C(CS)[N]c1cccc(Cc2ccccc2)c1 | O=C(CS)[N-]c1cccc(Cc2ccccc2)c1 | 292.8 |